**Bond strengths, calculated (gas phase, 298.15 K, ±2 kJ/mol)**

O=Cc1cccc(C(=O)Cc2ccccc2)c1:

bond	radicals formed	bond dissociation enthalpy (kJ/mol)
C-H	O=Cc1[c]ccc(C(=O)Cc2ccccc2)c1 + [H] (hydrogen atom)	474.9
C-H	O=Cc1c[c]cc(C(=O)Cc2ccccc2)c1 + [H] (hydrogen atom)	473.2
C-H	O=Cc1cccc(C(=O)Cc2cc[c]cc2)c1 + [H] (hydrogen atom)	472.7
C-H	O=Cc1cccc(C(=O)Cc2[c]cccc2)c1 + [H] (hydrogen atom)	471.8
C-H	O=Cc1cccc(C(=O)Cc2c[c]ccc2)c1 + [H] (hydrogen atom)	471.3
C-H	O=Cc1[c]c(C(=O)Cc2ccccc2)ccc1 + [H] (hydrogen atom)	469.9
C-H	O=Cc1cc[c]c(C(=O)Cc2ccccc2)c1 + [H] (hydrogen atom)	468.8
C-C	[CH]=O (formyl radical) + O=C(Cc1ccccc1)c1c[c]ccc1	414.9
C-C	O=Cc1c[c]ccc1 + O=[C]Cc1ccccc1	412.7
C-C	[CH2]C(=O)c1cccc(C=O)c1 + [c]1ccccc1 (phenyl radical)	406.4
C-H	O=[C]c1cccc(C(=O)Cc2ccccc2)c1 + [H] (hydrogen atom)	381.5
C-H	O=Cc1cccc(C(=O)[CH]c2ccccc2)c1 + [H] (hydrogen atom)	351.5
C-C	O=[C]c1cccc(C=O)c1 + [CH2]c1ccccc1 (benzyl radical)	304.8

CC(=O)Oc1nc(Cl)cs1:

bond	radicals formed	bond dissociation enthalpy (kJ/mol)
C-H	CC(=O)Oc1nc(Cl)[c]s1 + [H] (hydrogen atom)	501.8
C-H	[CH2]C(=O)Oc1nc(Cl)cs1 + [H] (hydrogen atom)	413.2
C-O	CC([O])=O + Clc1cs[c]n1	409.7
C-Cl	CC(=O)Oc1n[c]cs1 + [Cl] (chlorine atom)	405.2
C-C	[CH3] (methyl radical) + O=[C]Oc1nc(Cl)cs1	396.8
C-O	C[C]=O (acetyl radical) + [O]c1nc(Cl)cs1	264.1

CC(F)[Si](C)(C)C:

bond	radicals formed	bond dissociation enthalpy (kJ/mol)
C-F	C[CH][Si](C)(C)C + [F] (fluorine atom)	448.3
C-H	[CH2][Si](C)(C)C(C)F + [H] (hydrogen atom)	424.3
C-H	[CH2]C(F)[Si](C)(C)C + [H] (hydrogen atom)	418.0
C-Si	CC(F)[Si](C)C + [CH3] (methyl radical)	388.2
C-H	C[C](F)[Si](C)(C)C + [H] (hydrogen atom)	385.7
C-C	[CH3] (methyl radical) + C[Si](C)(C)[CH]F	360.2
C-Si	C[CH]F + C[Si](C)C	356.2

C#Cc1cc(C(=O)O)cc(C(C)(C)C)n1:

bond	radicals formed	bond dissociation enthalpy (kJ/mol)
C-H	[C]#Cc1cc(C(=O)O)cc(C(C)(C)C)n1 + [H] (hydrogen atom)	557.8
C-C	[C]#C + CC(C)(C)c1cc(C(=O)O)c[c]n1	555.5
C-H	C#Cc1[c]c(C(=O)O)cc(C(C)(C)C)n1 + [H] (hydrogen atom)	483.0
C-H	C#Cc1cc(C(=O)O)[c]c(C(C)(C)C)n1 + [H] (hydrogen atom)	474.9
C-O	C#Cc1cc([C]=O)cc(C(C)(C)C)n1 + [OH] (hydroxyl radical)	461.5
O-H	C#Cc1cc(C([O])=O)cc(C(C)(C)C)n1 + [H] (hydrogen atom)	461.4
C-C	C#Cc1c[c]cc(C(C)(C)C)n1 + O=[C]O	438.0
C-H	C#Cc1cc(C(=O)O)cc(C([CH2])(C)C)n1 + [H] (hydrogen atom)	428.9
C-C	C#Cc1cc(C(=O)O)c[c]n1 + C[C](C)C (tert-butyl radical)	407.3
C-C	C#Cc1cc(C(=O)O)cc([C](C)C)n1 + [CH3] (methyl radical)	317.6

CCCC(O)=CCc1ccccc1:

bond	radicals formed	bond dissociation enthalpy (kJ/mol)
C-H	CCCC(O)=CCc1cc[c]cc1 + [H] (hydrogen atom)	472.8
C-H	CCCC(O)=CCc1[c]cccc1 + [H] (hydrogen atom)	470.9
C-H	CCCC(O)=CCc1c[c]ccc1 + [H] (hydrogen atom)	470.7
C-H	CCCC(O)=[C]Cc1ccccc1 + [H] (hydrogen atom)	465.3
C-O	CCC[C]=CCc1ccccc1 + [OH] (hydroxyl radical)	461.0
C-C	[CH2]CC + O[C]=CCc1ccccc1	430.5
C-H	[CH2]CCC(O)=CCc1ccccc1 + [H] (hydrogen atom)	426.5
C-H	C[CH]CC(O)=CCc1ccccc1 + [H] (hydrogen atom)	415.9
C-C	[CH]=C(O)CCC + [CH2]c1ccccc1 (benzyl radical)	379.7
C-C	[CH3] (methyl radical) + [CH2]CC(O)=CCc1ccccc1	378.4
C-H	CC[CH]C(O)=CCc1ccccc1 + [H] (hydrogen atom)	370.2
C-C	[CH2]C=C(O)CCC + [c]1ccccc1 (phenyl radical)	365.5
O-H	CCCC([O])=CCc1ccccc1 + [H] (hydrogen atom)	340.7
C-H	CCCC(O)=C[CH]c1ccccc1 + [H] (hydrogen atom)	336.3
C-C	[CH2]C (ethyl radical) + [CH2]C(O)=CCc1ccccc1	320.5

C=CC(=C)CCO:

bond	radicals formed	bond dissociation enthalpy (kJ/mol)
C-C	[CH]=C (vinyl radical) + C=[C]CCO	471.5
C-H	[CH]=C(C=C)CCO + [H] (hydrogen atom)	470.7
C-H	[CH]=CC(=C)CCO + [H] (hydrogen atom)	468.2
O-H	C=CC(=C)CC[O] + [H] (hydrogen atom)	443.4
C-H	C=[C]C(=C)CCO + [H] (hydrogen atom)	426.5
C-O	[CH2]CC(=C)C=C + [OH] (hydroxyl radical)	398.6
C-H	C=CC(=C)C[CH]O + [H] (hydrogen atom)	397.1
C-C	C=[C]C=C + [CH2]CO	387.3
C-H	C=CC(=C)[CH]CO + [H] (hydrogen atom)	379.6
C-C	[CH2]C(=C)C=C + [CH2]O	317.6

Nc1cccc(C(=O)OCCO)c1:

bond	radicals formed	bond dissociation enthalpy (kJ/mol)
C-H	Nc1cc[c]c(C(=O)OCCO)c1 + [H] (hydrogen atom)	480.0
C-H	Nc1[c]c(C(=O)OCCO)ccc1 + [H] (hydrogen atom)	478.9
C-H	Nc1[c]ccc(C(=O)OCCO)c1 + [H] (hydrogen atom)	474.2
C-H	Nc1c[c]cc(C(=O)OCCO)c1 + [H] (hydrogen atom)	472.1
C-C	Nc1c[c]ccc1 + O=[C]OCCO	452.5
O-H	Nc1cccc(C(=O)OCC[O])c1 + [H] (hydrogen atom)	447.3
C-N	[NH2] (amino radical) + O=C(OCCO)c1c[c]ccc1	438.6
C-O	Nc1cccc([C]=O)c1 + [O]CCO	419.7
C-H	Nc1cccc(C(=O)O[CH]CO)c1 + [H] (hydrogen atom)	414.8
C-O	[CH2]COC(=O)c1cccc(N)c1 + [OH] (hydroxyl radical)	401.7
N-H	[NH]c1cccc(C(=O)OCCO)c1 + [H] (hydrogen atom)	385.8
C-H	Nc1cccc(C(=O)OC[CH]O)c1 + [H] (hydrogen atom)	382.0
C-O	Nc1cccc(C([O])=O)c1 + [CH2]CO	377.7
C-C	[CH2]OC(=O)c1cccc(N)c1 + [CH2]O	364.7

COC(=O)C1CC1C=CCF:

bond	radicals formed	bond dissociation enthalpy (kJ/mol)
C-C	COC(=O)C1[CH]C1 + [CH]=CCF	467.8
C-H	COC(=O)C1CC1C=[C]CF + [H] (hydrogen atom)	462.8
C-H	COC(=O)C1[CH]C1C=CCF + [H] (hydrogen atom)	456.5
C-H	COC(=O)[C]1CC1C=CCF + [H] (hydrogen atom)	451.5
C-H	COC(=O)C1CC1[C]=CCF + [H] (hydrogen atom)	450.0
C-C	CO[C]=O + FCC=CC1[CH]C1	437.5
C-C	[CH]=CC1CC1C(=O)OC + [CH2]F	429.6
C-O	C[O] (methoxy radical) + O=[C]C1CC1C=CCF	422.0
C-H	[CH2]OC(=O)C1CC1C=CCF + [H] (hydrogen atom)	415.8
C-H	COC(=O)C1C[C]1C=CCF + [H] (hydrogen atom)	405.6
C-F	[CH2]C=CC1CC1C(=O)OC + [F] (fluorine atom)	404.2
C-O	[CH3] (methyl radical) + [O]C(=O)C1CC1C=CCF	368.7
C-H	COC(=O)C1CC1C=C[CH]F + [H] (hydrogen atom)	356.5